Electron affinities of radicals (calculated, isolated molecules, 298.15 K, ±0.5 kcal/mol)

radical	anion	electron affinity (kcal/mol)
N#C[C]1C=CNC=C1	N#C[C-]1C=CNC=C1	20.5
N#CC1C=C[N]C=C1	N#CC1C=C[N-]C=C1	47.6